Relaxed molecules: computed positions (Å); atoms in no particular order

{"atoms": ["O", "H", "C", "H", "H", "H", "O", "O", "H", "B", "C"],
 "positions": [[-1.35, 1.45, -0.58], [-1.62, -1.22, 2.12], [0.81, 0.75, -1.3], [0.7, 1.55, -2.03], [0.96, -0.2, -1.81], [1.7, 0.91, -0.69], [0.67, -1.16, 0.93], [-1.62, -0.55, 1.44], [0.63, -1.81, 1.63], [-0.47, -0.42, 0.74], [-0.41, 0.69, -0.43]]}

Bonds of each atom but hydrogen, with their lengths:
O1: C11 1.22
C3: H4 1.09, H5 1.09, H6 1.09, C11 1.50
O7: H9 0.96, B10 1.37
O8: H2 0.95, B10 1.35
B10: O7 1.37, O8 1.35, C11 1.61
C11: O1 1.22, C3 1.50, B10 1.61

Double bond: O1=C11

SMILES: CC(=O)B(O)O

Atoms in the order of the SMILES: C3, C11, O1, B10, O8, O7

---

{"atoms": ["H", "H", "H", "C", "C", "C", "C", "H", "H", "H", "H", "H", "C", "O", "H", "H", "H", "C", "C", "H", "Si", "C"],
 "positions": [[-3.04, 1.92, 1.44], [0.13, 0.42, -2.02], [3.22, -2.88, -2.78], [1.77, -0.82, -1.62], [-1.38, 0.72, 1.82], [-0.9, 0.65, 0.46], [2.25, -0.91, -3.01], [2.35, -1.36, -0.88], [-2.09, 0.67, 4.79], [0.75, -0.58, 0.85], [-3.1, 2.84, 4.47], [2.98, -2.34, -4.52], [3.01, -2.07, -3.47], [3.68, -0.84, -3.18], [-1.47, 1.19, -0.3], [-0.8, 0.18, 2.56], [-4.4, 0.88, 4.12], [0.68, -0.12, -1.26], [0.19, -0.04, 0.09], [1.7, -0.34, -3.74], [-3.05, 1.45, 3.97], [-2.48, 1.39, 2.21]]}

Bonds of each atom but hydrogen, with their lengths:
C4: C7 1.47, H8 1.08, C18 1.34
C5: C6 1.44, H16 1.08, C22 1.35
C6: C5 1.44, H15 1.09, C19 1.34
C7: C4 1.47, C13 1.46, O14 1.44, H20 1.08
C13: H3 1.08, C7 1.46, H12 1.08, O14 1.43
O14: C7 1.44, C13 1.43
C18: H2 1.08, C4 1.34, C19 1.44
C19: C6 1.34, H10 1.09, C18 1.44
Si21: H9 1.48, H11 1.48, H17 1.47, C22 1.85
C22: H1 1.09, C5 1.35, Si21 1.85

Double bonds: C4=C18, C5=C22, C6=C19

SMILES: [SiH3]/C=C/C=C/C=C/[C@@H]1CO1

Atoms in the order of the SMILES: Si21, C22, C5, C6, C19, C18, C4, C7, C13, O14

---

{"atoms": ["H", "C", "C", "C", "H", "H", "H", "O", "H", "H", "H", "C", "H", "C", "C", "H", "C", "H"],
 "positions": [[-0.33, -1.3, 1.95], [0.19, 0.23, 0.45], [-1.16, 2.31, 0.01], [0.24, 1.72, 0.23], [-1.62, 1.87, -0.87], [0.87, 1.92, -0.63], [-1.1, 3.38, -0.14], [-0.54, 0.55, 2.68], [1.14, -2.4, -2.45], [-1.79, 2.11, 0.87], [0.69, 2.19, 1.1], [0.51, -0.65, -0.52], [0.84, -0.24, -1.47], [0.49, -2.1, -0.46], [-0.25, -0.22, 1.78], [0.81, -3.93, -1.47], [0.83, -2.85, -1.52], [0.18, -2.59, 0.45]]}

Bonds of each atom but hydrogen, with their lengths:
C2: C4 1.51, C12 1.35, C15 1.47
C3: C4 1.54, H5 1.09, H7 1.08, H10 1.08
C4: C2 1.51, C3 1.54, H6 1.08, H11 1.09
O8: C15 1.22
C12: C2 1.35, H13 1.09, C14 1.45
C14: C12 1.45, C17 1.34, H18 1.08
C15: H1 1.10, C2 1.47, O8 1.22
C17: H9 1.08, C14 1.34, H16 1.08

Double bonds: C2=C12, O8=C15, C14=C17

SMILES: C=C/C=C(\C=O)CC

Atoms in the order of the SMILES: C17, C14, C12, C2, C15, O8, C4, C3

---

{"atoms": ["H", "H", "H", "O", "O", "H", "N", "C", "H", "H", "C", "H", "H", "C", "O", "N", "H", "C", "H", "C", "C", "C", "C", "C", "H", "H", "C"],
 "positions": [[0.41, 1.08, 1.67], [4.38, 2.31, -0.61], [2.16, 2.35, 0.34], [-5.57, -1.49, 0.11], [3.33, 0.67, 0.11], [-3.11, -0.37, -2.65], [-4.89, -1.12, -0.84], [2.41, 1.42, 0.86], [2.84, 1.68, 1.83], [-3.59, -1.48, 1.44], [0.7, -0.33, 0.01], [-0.67, -0.05, -2.29], [5.2, 0.73, -0.66], [-2.67, -0.53, -1.69], [-5.33, -0.89, -1.96], [1.27, -0.84, 1.27], [-1.13, -1.17, 1.81], [-0.75, -0.57, -0.21], [1.32, -0.4, -0.87], [-1.31, -0.35, -1.47], [1.17, 0.6, 1.06], [-3.46, -0.93, -0.62], [-1.57, -0.98, 0.84], [4.55, 1.37, -0.08], [5.02, 1.59, 0.88], [2.23, -1.11, 1.08], [-2.93, -1.16, 0.64]]}

Bonds of each atom but hydrogen, with their lengths:
O4: N7 1.23
O5: C8 1.40, C24 1.42
N7: O4 1.23, O15 1.23, C22 1.46
C8: H3 1.09, O5 1.40, H9 1.09, C21 1.50
C11: N16 1.47, C18 1.49, H19 1.08, C21 1.48
C14: H6 1.07, C20 1.39, C22 1.39
O15: N7 1.23
N16: C11 1.47, C21 1.46, H26 1.02
C18: C11 1.49, C20 1.40, C23 1.39
C20: H12 1.08, C14 1.39, C18 1.40
C21: H1 1.09, C8 1.50, C11 1.48, N16 1.46
C22: N7 1.46, C14 1.39, C27 1.39
C23: H17 1.08, C18 1.39, C27 1.39
C24: H2 1.09, O5 1.42, H13 1.08, H25 1.09
C27: H10 1.09, C22 1.39, C23 1.39

Double bond: N7=O15
Aromatic bonds: C14:C20, C14:C22, C18:C20, C18:C23, C22:C27, C23:C27

SMILES: COC[C@@H]1N[C@H]1c1ccc([N+](=O)[O-])cc1

Atoms in the order of the SMILES: C24, O5, C8, C21, N16, C11, C18, C23, C27, C22, N7, O15, O4, C14, C20

---

{"atoms": ["H", "H", "C", "H", "H", "H", "H", "C", "H", "O", "C", "H", "F", "H", "C", "H", "C", "H", "C", "C", "C", "C", "F", "H", "C", "C", "C"],
 "positions": [[-0.19, -0.89, -1.84], [-0.99, -2.48, 2.39], [0.29, 0.8, -0.66], [-0.78, -2.21, 4.75], [2.55, 0.44, -3.38], [-1.07, -0.35, -4.35], [-0.69, -1.67, 0.1], [0.42, 1.05, 1.78], [0.59, 1.85, -3.03], [1.5, -0.8, -4.56], [0.24, 0.59, 3.08], [0.81, 2.05, 1.62], [-0.58, 1.36, -5.23], [0.5, 1.23, 3.92], [-0.41, -1.03, 0.93], [-1.26, -0.58, 5.22], [-0.59, -1.48, 2.23], [0.43, -1.06, 5.32], [0.36, 0.79, -3.16], [0.09, 0.25, 0.68], [-0.27, -0.68, 3.32], [1.57, 0.1, -3.76], [-1.92, 1.24, -3.51], [0.6, 1.84, -0.7], [0.11, 0.15, -1.82], [-0.83, 0.67, -4.08], [-0.48, -1.17, 4.73]]}

Bonds of each atom but hydrogen, with their lengths:
C3: C20 1.46, H24 1.09, C25 1.34
C8: C11 1.39, H12 1.09, C20 1.40
O10: C22 1.21
C11: C8 1.39, H14 1.09, C21 1.39
F13: C26 1.36
C15: H7 1.08, C17 1.39, C20 1.40
C17: H2 1.09, C15 1.39, C21 1.39
C19: H9 1.09, C22 1.52, C25 1.51, C26 1.51
C20: C3 1.46, C8 1.40, C15 1.40
C21: C11 1.39, C17 1.39, C27 1.51
C22: H5 1.10, O10 1.21, C19 1.52
F23: C26 1.36
C25: H1 1.08, C3 1.34, C19 1.51
C26: H6 1.08, F13 1.36, C19 1.51, F23 1.36
C27: H4 1.08, H16 1.09, H18 1.09, C21 1.51

Double bonds: C3=C25, O10=C22
Aromatic bonds: C8:C11, C8:C20, C11:C21, C15:C17, C15:C20, C17:C21

SMILES: Cc1ccc(/C=C/[C@@H](C=O)C(F)F)cc1

Atoms in the order of the SMILES: C27, C21, C11, C8, C20, C3, C25, C19, C22, O10, C26, F13, F23, C15, C17

---

{"atoms": ["H", "C", "H", "C", "H", "O", "C", "C", "C", "H", "H", "H", "F", "F", "H", "C", "C", "H", "C", "F", "C", "N", "C"],
 "positions": [[1.32, 1.79, 2.81], [-1.22, -2.11, -2.2], [0.66, 0.19, 3.14], [1.15, 0.81, 2.39], [-0.85, 1.56, -1.06], [-0.08, -0.36, 0.74], [2.51, 0.21, 2.08], [-0.58, -0.52, -0.53], [-1.42, 0.24, -2.64], [0.81, 1.45, 0.36], [-1.33, -3.14, -2.52], [-1.7, 1.05, -3.3], [2.45, -1.09, 1.79], [3.31, 0.35, 3.14], [-0.45, -2.63, -0.26], [-0.73, -1.84, -0.94], [-0.93, 0.53, -1.37], [-1.95, -1.29, -4.05], [-1.57, -1.07, -3.07], [3.09, 0.83, 1.05], [-0.92, 1.74, 1.5], [-1.84, 2.38, 1.78], [0.27, 0.93, 1.15]]}

Bonds of each atom but hydrogen, with their lengths:
C2: H11 1.08, C16 1.38, C19 1.40
C4: H1 1.08, H3 1.09, C7 1.52, C23 1.53
O6: C8 1.37, C23 1.40
C7: C4 1.52, F13 1.33, F14 1.34, F20 1.33
C8: O6 1.37, C16 1.39, C17 1.39
C9: H12 1.08, C17 1.39, C19 1.39
F13: C7 1.33
F14: C7 1.34
C16: C2 1.38, C8 1.39, H15 1.08
C17: H5 1.08, C8 1.39, C9 1.39
C19: C2 1.40, C9 1.39, H18 1.07
F20: C7 1.33
C21: N22 1.16, C23 1.48
N22: C21 1.16
C23: C4 1.53, O6 1.40, H10 1.09, C21 1.48

Triple bond: C21#N22
Aromatic bonds: C2:C16, C2:C19, C8:C16, C8:C17, C9:C17, C9:C19

SMILES: N#C[C@@H](CC(F)(F)F)Oc1ccccc1

Atoms in the order of the SMILES: N22, C21, C23, C4, C7, F13, F20, F14, O6, C8, C17, C9, C19, C2, C16